**Calculated enthalpies of homolysis (gas phase, 298.15 K, ±0.4 kcal/mol)**

**CCC=CC(N)=O**

bond	radicals formed	enthalpy of homolysis (kcal/mol)
C-C	methyl radical, [CH3] + [CH2]C=CC(N)=O	73.6
C-C	ethyl radical, [CH2]C + [CH]=CC(N)=O	101.1
C-C	[CH]=CCC + N[C]=O	100.4
C-N	CCC=C[C]=O + amino radical, [NH2]	97.5
C-H	[CH2]CC=CC(N)=O + hydrogen atom, [H]	101.9
C-H	C[CH]C=CC(N)=O + hydrogen atom, [H]	83.4
C-H	CC[C]=CC(N)=O + hydrogen atom, [H]	107.7
C-H	CCC=[C]C(N)=O + hydrogen atom, [H]	110.2
N-H	CCC=CC([NH])=O + hydrogen atom, [H]	111.1

**CCC=CCC**

bond	radicals formed	enthalpy of homolysis (kcal/mol)
C-C	methyl radical, [CH3] + [CH2]C=CCC	74.9
C-C	ethyl radical, [CH2]C + [CH]=CCC	100.5
C-H	[CH2]CC=CCC + hydrogen atom, [H]	101.5
C-H	C[CH]C=CCC + hydrogen atom, [H]	85.1
C-H	CC[C]=CCC + hydrogen atom, [H]	108.3

**CCC=CCC1CCC1**

bond	radicals formed	enthalpy of homolysis (kcal/mol)
C-C	methyl radical, [CH3] + [CH2]C=CCC1CCC1	74.9
C-C	ethyl radical, [CH2]C + [CH]=CCC1CCC1	100.3
C-C	[CH]=CCC + [CH2]C1CCC1	100.5
C-C	[CH2]C=CCC + [CH]1CCC1	75.9
C-H	[CH2]CC=CCC1CCC1 + hydrogen atom, [H]	101.5
C-H	C[CH]C=CCC1CCC1 + hydrogen atom, [H]	84.9
C-H	CC[C]=CCC1CCC1 + hydrogen atom, [H]	108.3
C-H	CCC=[C]CC1CCC1 + hydrogen atom, [H]	108.3
C-H	CCC=C[CH]C1CCC1 + hydrogen atom, [H]	85.3
C-H	CCC=CC[C]1CCC1 + hydrogen atom, [H]	98.9
C-H	CCC=CCC1[CH]CC1 + hydrogen atom, [H]	100.4
C-H	CCC=CCC1C[CH]C1 + hydrogen atom, [H]	99.9

**CCC=CCCC**

bond	radicals formed	enthalpy of homolysis (kcal/mol)
C-C	methyl radical, [CH3] + [CH2]C=CCCC	74.9
C-C	ethyl radical, [CH2]C + [CH]=CCCC	100.2
C-C	[CH]=CCC + [CH2]CC	101.0
C-C	[CH2]C=CCC + ethyl radical, [CH2]C	74.1
C-C	[CH2]CC=CCC + methyl radical, [CH3]	89.7
C-H	[CH2]CC=CCCC + hydrogen atom, [H]	101.6
C-H	C[CH]C=CCCC + hydrogen atom, [H]	84.9
C-H	CC[C]=CCCC + hydrogen atom, [H]	108.3
C-H	CCC=[C]CCC + hydrogen atom, [H]	108.3
C-H	CC[CH]C=CCC + hydrogen atom, [H]	85.5
C-H	C[CH]CC=CCC + hydrogen atom, [H]	98.9
C-H	[CH2]CCC=CCC + hydrogen atom, [H]	101.4

**CCC=CCNC(C)=O**

bond	radicals formed	enthalpy of homolysis (kcal/mol)
C-C	methyl radical, [CH3] + [CH2]C=CCNC(C)=O	75.3
C-C	ethyl radical, [CH2]C + [CH]=CCNC(C)=O	100.4
C-C	[CH]=CCC + [CH2]NC(C)=O	94.7
C-N	[CH2]C=CCC + CC([NH])=O	80.7
C-N	CCC=CC[NH] + acetyl radical, C[C]=O	96.7
C-C	CCC=CCN[C]=O + methyl radical, [CH3]	87.9
C-H	[CH2]CC=CCNC(C)=O + hydrogen atom, [H]	101.7
C-H	C[CH]C=CCNC(C)=O + hydrogen atom, [H]	85.0
C-H	CC[C]=CCNC(C)=O + hydrogen atom, [H]	108.1
C-H	CCC=[C]CNC(C)=O + hydrogen atom, [H]	109.7
C-H	CCC=C[CH]NC(C)=O + hydrogen atom, [H]	79.7
N-H	CCC=CC[N]C(C)=O + hydrogen atom, [H]	108.1
C-H	[CH2]C(=O)NCC=CCC + hydrogen atom, [H]	98.5

**CCC=CCO**

bond	radicals formed	enthalpy of homolysis (kcal/mol)
C-C	methyl radical, [CH3] + [CH2]C=CCO	75.1
C-C	ethyl radical, [CH2]C + [CH]=CCO	100.6
C-C	[CH]=CCC + [CH2]O	98.2
C-O	[CH2]C=CCC + hydroxyl radical, [OH]	79.4
C-H	[CH2]CC=CCO + hydrogen atom, [H]	101.7
C-H	C[CH]C=CCO + hydrogen atom, [H]	84.9
C-H	CC[C]=CCO + hydrogen atom, [H]	108.2
C-H	CCC=[C]CO + hydrogen atom, [H]	109.8
C-H	CCC=C[CH]O + hydrogen atom, [H]	81.2
O-H	CCC=CC[O] + hydrogen atom, [H]	105.6